Computed geometry (isolated molecules, Å, at the energy minimum)

**CN(C)CC(=O)C(=O)Cc1ccco1, C10H13NO3**

27
C10H13NO3
C -1.80 0.27 -0.78
H -0.50 -3.14 1.86
C 0.05 -2.75 1.02
O 1.99 1.73 1.28
H -2.29 -0.57 -0.28
H -2.56 0.85 -1.33
H -0.07 2.89 0.29
H -0.57 -3.76 -0.80
O 1.32 1.19 -1.97
C 1.86 0.99 0.34
H 3.11 -0.34 -0.75
H -2.77 2.31 0.72
C 0.97 1.43 -0.84
C 1.55 -1.44 0.13
C -0.31 2.11 -0.44
O 0.96 -1.78 1.30
H -1.48 2.18 1.94
C 2.55 -0.35 0.18
H -0.79 2.56 -1.32
C 1.03 -2.17 -0.89
N -1.11 1.08 0.20
H 3.23 -0.48 1.02
C 0.04 -3.03 -0.30
H 1.31 -2.10 -1.93
C -2.03 1.63 1.18
H -1.09 -0.14 -1.50
H -2.57 0.82 1.66

Rotational constants (GHz): 0.880, 0.622, 0.506

**O=C1C[C@H]([N+](=O)[O-])CCN1CO, C6H10N2O4**

22
C6H10N2O4
N 0.51 0.45 2.25
H -0.54 0.59 -3.03
C -0.44 -0.56 1.66
C -1.52 0.11 0.84
C 0.35 0.52 -2.41
H 1.17 -1.97 1.38
N -0.04 -0.04 -1.13
H -0.84 -1.08 2.53
H 0.29 2.39 -2.02
O 0.98 1.77 -2.29
H -2.31 -0.62 0.67
H 1.08 -0.15 -2.86
H 1.43 -1.49 -1.07
H -1.95 0.96 1.37
H -0.29 -2.29 0.45
C 0.98 -0.77 -0.39
O -1.69 1.51 -1.07
C -1.08 0.61 -0.52
O 1.17 0.09 3.20
C 0.38 -1.51 0.80
O 0.58 1.55 1.70
H 1.76 -0.08 -0.06

Rotational constants (GHz): 1.614, 0.698, 0.678

**C=C[C@H](N/C=C/C(=O)OC)c1cccs1, C11H13NO2S**

28
C11H13NO2S
O -1.52 1.55 2.87
C -2.26 2.50 3.63
C 2.32 -0.09 0.07
H 2.20 -0.43 1.09
H 0.28 -1.79 0.16
O -2.98 1.92 1.20
C -1.17 0.39 0.89
N -0.92 -0.82 -1.20
H -3.29 2.18 3.74
H -1.37 -2.92 -2.54
C 0.34 -1.45 -0.88
H -0.08 -4.12 -3.10
C -0.34 -3.25 -2.51
H 1.59 -3.03 -1.73
C -1.52 0.09 -0.37
H -0.32 -0.03 1.40
H -2.24 3.48 3.15
H -1.14 -0.75 -2.17
S 1.97 0.25 -2.43
C -1.99 1.35 1.62
C 1.51 -0.49 -0.95
C 0.58 -2.65 -1.75
H -1.77 2.54 4.60
C 3.24 1.11 -1.69
H 4.06 1.27 0.30
H -2.38 0.59 -0.80
H 3.86 1.77 -2.27
C 3.32 0.83 -0.35

Rotational constants (GHz): 0.766, 0.299, 0.242

**CCCC[C@H](C)C(F)(F)F, C7H13F3**

23
C7H13F3
F 0.77 1.60 -2.90
H 1.81 -1.07 1.71
H 1.04 -3.16 2.83
H 1.28 -2.23 0.53
H -0.54 -3.00 2.08
F -0.40 3.28 -2.24
F 1.46 2.81 -1.26
H -1.39 0.15 -2.30
H -0.01 -1.82 3.27
H -0.93 -1.10 0.40
H 0.84 -0.37 -1.17
C 0.32 -2.44 2.44
C -0.37 1.37 -0.84
H -0.40 0.08 1.58
C -1.64 0.83 -1.49
H 1.48 0.73 0.04
C 0.56 0.27 -0.33
C -0.06 -0.57 0.78
H -0.64 2.03 -0.01
C 0.37 2.27 -1.81
H -2.24 0.30 -0.76
H -2.25 1.64 -1.90
C 0.93 -1.59 1.34

Rotational constants (GHz): 2.780, 0.546, 0.509